Binding of pairs of molecules (computed, isolated molecules, best geometry found, against the relaxed molecules far apart, machine-learned potential, ±0.004 eV)

| pair | binding energy (eV) |
| --- | --- |
| CSSCN with methanethiol (CS) | 0.174 |
| hydrogen sulfide (S) with hydrogen chloride (Cl) | 0.144 |
| C[C@@H](Br)C(F)F with chlorobenzene (Clc1ccccc1) | 0.219 |
| bromide ([Br-]) with OC=O | 1.013 |
| NC[C@@H](F)Cl with chloroform (ClC(Cl)Cl) | 0.221 |
| CC(C)/C=N/O with ethylene (C=C) | 0.161 |
| water (O) with dimethylamine (CNC) | 0.331 |
| CC[C@@H](O)Cl with methanol (CO) | 0.403 |
| C[SiH2][C@@H]1CO1 with pyrrole (c1cc[nH]c1) | 0.338 |
| CC#C[C@@H](C)F with methylamine (CN) | 0.166 |
| C#C[C@@H]1CC1=O with methanethiol (CS) | 0.182 |
| C[SiH2]OCBr with methanethiol (CS) | 0.158 |